## Bond dissociation enthalpies of COC(=S)CC1CC1, calculated (gas phase, 298.15 K, ±1.9 kJ/mol)

| bond | radicals formed | bond dissociation enthalpy (kJ/mol) |
| --- | --- | --- |
| C-O | methyl radical ([CH3]) + [O]C(=S)CC1CC1 | 264 |
| C-O | methoxy radical (C[O]) + S=[C]CC1CC1 | 402 |
| C-C | CO[C]=S + [CH2]C1CC1 | 364 |
| C-C | [CH2]C(=S)OC + [CH]1CC1 | 369 |
| C-H | [CH2]OC(=S)CC1CC1 + hydrogen atom ([H]) | 416 |
| C-H | COC(=S)[CH]C1CC1 + hydrogen atom ([H]) | 354 |
| C-H | COC(=S)C[C]1CC1 + hydrogen atom ([H]) | 446 |
| C-H | COC(=S)CC1[CH]C1 + hydrogen atom ([H]) | 455 |